## Computed reaction enthalpies from bond strengths (gas phase, 298.15 K, bond dissociation enthalpies in kJ/mol, ±2 kJ/mol)

O=C(O)C1CCC1S + ClCl (chlorine) -> O=C(O)C1(Cl)CCC1S + Cl (hydrogen chloride)
Broken: C-H in O=C(O)C1CCC1S 390, Cl-Cl in ClCl (chlorine) 242
Formed: C-Cl in O=C(O)C1(Cl)CCC1S 316, H-Cl in Cl (hydrogen chloride) 431
ΔH = 632 - 747 = -115 kJ/mol